Computed conformers (gas phase, atoms numbered as in the SMILES, hydrogens last, ±0.4 kJ/mol)

FC(F)c1ncnc2cc(Sc3nnco3)ccc12

| conformer | shape | ΔE (kJ/mol) |
| --- | --- | --- |
| 1 | F1-C2-C4-N5 -121°; C9-C10-S11-C12 126°; C10-S11-C12-N13 -2° | 0.0 |
| 2 | F1-C2-C4-N5 -121°; C9-C10-S11-C12 -143°; C10-S11-C12-N13 -128° | 1.9 |
| 3 | F1-C2-C4-N5 -3°; C9-C10-S11-C12 -123°; C10-S11-C12-N13 2° | 12.4 |
| 4 | F1-C2-C4-N5 -2°; C9-C10-S11-C12 -137°; C10-S11-C12-N13 -128° | 15.8 |

CCC#CCN(C)C

| conformer | shape | ΔE (kJ/mol) |
| --- | --- | --- |
| 1 | C4-C5-N6-C7 -62° | 0.0 |
| 2 | C4-C5-N6-C7 -62° | 0.4 |
| 3 | C4-C5-N6-C7 175° | 3.9 |
| 4 | C4-C5-N6-C7 64° | 4.4 |

CC(=O)O[C@H](CF)c1ccccc1

| conformer | shape | ΔE (kJ/mol) |
| --- | --- | --- |
| 1 | C1-C2-O4-C5 -178°; C2-O4-C5-C6 -157°; O4-C5-C6-F7 66°; O4-C5-C8-C9 -136° | 0.0 |
| 2 | C1-C2-O4-C5 179°; C2-O4-C5-C6 -158°; O4-C5-C6-F7 66°; O4-C5-C8-C9 45° | 1.2 |
| 3 | C1-C2-O4-C5 -179°; C2-O4-C5-C6 -81°; O4-C5-C6-F7 -62°; O4-C5-C8-C9 -140° | 3.9 |
| 4 | C1-C2-O4-C5 -179°; C2-O4-C5-C6 -85°; O4-C5-C6-F7 164°; O4-C5-C8-C9 -31° | 11.5 |
| 5 | C1-C2-O4-C5 178°; C2-O4-C5-C6 63°; O4-C5-C6-F7 58°; O4-C5-C8-C9 99° | 14.7 |

N#CC1=C[C@H](CCl)C1

| conformer | shape | ΔE (kJ/mol) |
| --- | --- | --- |
| 1 | C4-C5-C6-Cl7 -170° | 0.0 |
| 2 | C4-C5-C6-Cl7 -49° | 2.2 |

C=CCCCCc1ccc([N+](=O)[O-])cc1

| conformer | shape | ΔE (kJ/mol) |
| --- | --- | --- |
| 1 | C1-C2-C3-C4 -122°; C2-C3-C4-C5 57°; C3-C4-C5-C6 60°; C4-C5-C6-C7 -179°; C5-C6-C7-C8 77° | 0.0 |
| 2 | C1-C2-C3-C4 -119°; C2-C3-C4-C5 65°; C3-C4-C5-C6 179°; C4-C5-C6-C7 63°; C5-C6-C7-C8 -106° | 0.2 |
| 3 | C1-C2-C3-C4 122°; C2-C3-C4-C5 -58°; C3-C4-C5-C6 -61°; C4-C5-C6-C7 -60°; C5-C6-C7-C8 -69° | 0.6 |
| 4 | C1-C2-C3-C4 -118°; C2-C3-C4-C5 -179°; C3-C4-C5-C6 -180°; C4-C5-C6-C7 180°; C5-C6-C7-C8 -89° | 0.7 |
| 5 | C1-C2-C3-C4 -119°; C2-C3-C4-C5 -177°; C3-C4-C5-C6 179°; C4-C5-C6-C7 64°; C5-C6-C7-C8 -105° | 0.8 |

CC(C)[C@H]1CC[C@H]1P(C)C

| conformer | shape | ΔE (kJ/mol) |
| --- | --- | --- |
| 1 | C1-C2-C4-C5 53°; C6-C7-P8-C9 -76° | 0.0 |
| 2 | C1-C2-C4-C5 64°; C6-C7-P8-C9 -162° | 7.0 |
| 3 | C1-C2-C4-C5 174°; C6-C7-P8-C9 165° | 14.8 |
| 4 | C1-C2-C4-C5 -54°; C6-C7-P8-C9 -73° | 14.8 |
| 5 | C1-C2-C4-C5 75°; C6-C7-P8-C9 29° | 17.0 |